## Isomers, calculated (gas phase, 298.15 K)

### C8H12ClNO (±0.02 eV)

isomer                    ΔH relative to the lowest isomer listed (eV)
O=C1C[C@@H](Cl)CCN1C1CC1  0.000
O=C1C[C@@H](C2CC2)CCN1Cl  1.041

### C15H25N3O (±0.013 eV)

isomer                                            ΔH relative to the lowest isomer listed (eV)
C=C[C@@H]1CN[C@@H]2CCC[C@]3(C(N)=O)CCCN[C@@]23C1  0.000
C=C[C@@H]1CN[C@H]2CCC[C@@]3(C(N)=O)CCCN[C@@]23C1  0.042
C=C[C@@H]1CN[C@@H]2CCC[C@]3(C(N)=O)CCCN[C@]23C1   0.136
C=C[C@@H]1CN[C@@H]2CCC[C@@]3(C(N)=O)CCCN[C@]23C1  0.873

### C7H15NS (±0.008 eV)

isomer                   ΔH relative to the lowest isomer listed (eV)
CS[C@@H]1CC[C@@H](C)NC1  0.000
CS[C@@H]1CC[C@H](C)NC1   0.030

### C16H12N4OS (±0.04 eV)

isomer                                       ΔH relative to the lowest isomer listed (eV)
O=C(Nc1nncs1)c1ccccc1/C=C\c1ccccn1           0.000
C(#C[C@@H]1C[C@@H]1OCc1cc2cccnc2nn1)c1cncs1  3.490